Heats of reaction (calculated, gas phase, 298.15 K, machine-learned potential, ±0.6 kcal/mol):

{"reaction": "CC(C)(CN)CCO + methane, C = ethane, CC + CC(CN)CCO", "type": "exchange of groups with methane", "heat_of_reaction_kcal_per_mol": 4.5, "delta_g_kcal_per_mol": 2.9}
{"reaction": "CC(C)(CN)CCl + water, O = CC(C)(CN)CO + hydrogen chloride, Cl", "type": "exchange of chlorine for hydroxyl", "heat_of_reaction_kcal_per_mol": 4.6, "delta_g_kcal_per_mol": 5.6}
{"reaction": "CC(C)(CN)CS + methane, C = CC(C)(C)CS + methylamine, CN", "type": "exchange of groups with methane", "heat_of_reaction_kcal_per_mol": 5.2, "delta_g_kcal_per_mol": 3.1}
{"reaction": "CC(C)(CO)C(F)(F)F = CC(C)(C=O)C(F)(F)F + hydrogen, [H][H]", "type": "loss of hydrogen from the alcohol", "heat_of_reaction_kcal_per_mol": 19.5, "delta_g_kcal_per_mol": 10.2}
{"reaction": "CC(C)(CO)CC(=O)O + methane, C = CC(C)CC(=O)O + ethanol, CCO", "type": "exchange of groups with methane", "heat_of_reaction_kcal_per_mol": 6.4, "delta_g_kcal_per_mol": 3.0}
{"reaction": "CC(C)(CO)CC(N)=O + chlorine, ClCl = CC(C)(CO)C(Cl)C(N)=O + hydrogen chloride, Cl", "type": "chlorination of a saturated carbon", "heat_of_reaction_kcal_per_mol": -26.5, "delta_g_kcal_per_mol": -25.7}
{"reaction": "CC(C)(CO)CC1CC1 + chlorine, ClCl = CC(C)(CO)CC1(Cl)CC1 + hydrogen chloride, Cl", "type": "chlorination of a saturated carbon", "heat_of_reaction_kcal_per_mol": -29.8, "delta_g_kcal_per_mol": -28.4}
{"reaction": "CC(C)(CO)CC=O + water, O = CC(C)(CO)CC(O)O", "type": "hydration of the carbonyl group", "heat_of_reaction_kcal_per_mol": -7.4, "delta_g_kcal_per_mol": 4.5}